## Bond dissociation enthalpies (calculated, isolated molecules, 298.15 K, some bonds left out, ±0.5 kcal/mol)

### CC(=O)C=C(O)C1CC1

bond,radicals formed,bond dissociation enthalpy (kcal/mol)
C-C,[CH3] (methyl radical) + O=[C]C=C(O)C1CC1,88.8
O-H,CC(=O)C=C([O])C1CC1 + [H] (hydrogen atom),92.4
C-H,[CH2]C(=O)C=C(O)C1CC1 + [H] (hydrogen atom),95.8
C-H,CC(=O)C=C(O)C1[CH]C1 + [H] (hydrogen atom),108.6
C-C,C[C]=O (acetyl radical) + [CH]=C(O)C1CC1,110.2
C-H,CC(=O)[C]=C(O)C1CC1 + [H] (hydrogen atom),116.0
C-O,CC(=O)C=[C]C1CC1 + [OH] (hydroxyl radical),118.2

### CC(=O)C=C(O)CC#N

bond,radicals formed,bond dissociation enthalpy (kcal/mol)
C-H,CC(=O)C=C(O)[CH]C#N + [H] (hydrogen atom),84.6
C-C,[CH3] (methyl radical) + N#CCC(O)=C[C]=O,90.3
C-H,[CH2]C(=O)C=C(O)CC#N + [H] (hydrogen atom),96.1
O-H,CC(=O)C=C([O])CC#N + [H] (hydrogen atom),96.4
C-C,[CH2]C(O)=CC(C)=O + [C]#N,107.6
C-C,C[C]=O (acetyl radical) + [CH]=C(O)CC#N,109.0
C-H,CC(=O)[C]=C(O)CC#N + [H] (hydrogen atom),117.3
C-O,CC(=O)C=[C]CC#N + [OH] (hydroxyl radical),121.9